## Isomers (calculated, gas phase, 298.15 K)

### C16H19N (±0.03 eV)

isomer: relative enthalpy (eV)
CC(C)(C)c1cccc(-c2ccc(N)cc2)c1: 0.000
CC(C)(C)c1ccc(-c2ccc(N)cc2)cc1: 0.004
CC(C)c1ccc(N)cc1Cc1ccccc1: 0.145
CC(C)c1cc(CN)cc(-c2ccccc2)c1: 0.268
CC(C)(C)c1cncc(Cc2ccccc2)c1: 0.380
CC(C)(C)c1ccncc1Cc1ccccc1: 0.568
CC(C)(C)c1cnccc1Cc1ccccc1: 0.593
CC(C)(C)c1ccc2ccc(C3CC3)nc2c1: 0.750

### C11H15BN2O4 (±0.012 eV)

CC(=O)CN(C/C=N/O)c1ccccc1B(O)O: 0.000
CC(=O)CN(C/C=N\O)c1ccccc1B(O)O: 0.027